# Tautomers, computed (gas phase, 298.15 K, ±0.6 kcal/mol)

| tautomer A | tautomer B | ΔH (A to B) (kcal/mol) | ΔG (A to B) (kcal/mol) | B at equilibrium (%) |
| --- | --- | --- | --- | --- |
| COC1(Cl)Cc2nc[nH]c2C(B(O)O)C1 | COC1(Cl)Cc2[nH]cnc2C(B(O)O)C1 | -3.8 | -3.5 | >99 |
| COC1(NC(=O)c2cccs2)C(C)CC1(N)SC | COC1(N=C(O)c2cccs2)C(C)CC1(N)SC | 10.0 | 10.5 | <1 |
| COC1(NC(C)=O)CC1 | COC1(N=C(C)O)CC1 | 9.5 | 10.4 | <1 |
| COC1(NC(C)=O)CC1 | C=C(O)NC1(OC)CC1 | 23.0 | 23.4 | <1 |
| COC1(NO)Nc2cnnnc2N1 | COC1(NO)N=C2C=NNNC2=N1 | 21.3 | 21.2 | <1 |
| COC1(NO)Nc2cnnnc2N1 | COC1(NO)N=C2NN=NC=C2N1 | 1.8 | 2.0 | 3 |
| COC1(NO)Nc2cnnnc2N1 | COC1(NO)N=C2C=NNN=C2N1 | 0.7 | 1.0 | 15 |
| COC1(NO)Nc2cnnnc2N1 | COC1(NO)N=C2N=NNC=C2N1 | 9.8 | 10.2 | <1 |